Heats of reaction, computed (isolated molecules, 298.15 K, from a machine-learned potential, ±0.6 kcal/mol)

reaction: reaction enthalpy (kcal/mol); ΔG (kcal/mol)
- [O-][O+]=Cc1cc(Cl)co1 + Cl (hydrogen chloride) = [O-][O+]=Cc1ccco1 + ClCl (chlorine): 24.9; 24.5
- [O-][O+]=Cc1occc1Cl + Cl (hydrogen chloride) = [O-][O+]=Cc1ccco1 + ClCl (chlorine): 20.3; 20.4
- CC(C)C (isobutane) + CCN(C)[N+](=O)[O-] = CN(CC(C)(C)C)[N+](=O)[O-] + C (methane): -4.8; -2.7
- CN(C(Cl)C(C)(C)C)[N+](=O)[O-] + Cl (hydrogen chloride) = CN(CC(C)(C)C)[N+](=O)[O-] + ClCl (chlorine): 28.5; 27.5
- OC1C=CC(c2ccncc2)C(Cl)C1 = OC1C=CC(c2ccncc2)C=C1 + Cl (hydrogen chloride): 14.1; 2.6
- OC1C=CC(c2ccncc2)CC1O = OC1C=CC(c2ccncc2)C=C1 + O (water): 10.6; -1.2
- C=C(C)C(CCO)SC#N = C=CC(SC#N)C(=C)C + O (water): 10.9; -0.5
- C=CC(C(=C)C)S(=O)C#N + O (water) = C=CC(SC#N)C(=C)C + OO (hydrogen peroxide): 41.3; 39.9
- C=CC=C(C1CC1)C(O)(O)CC#N = C=CC=C(C(=O)CC#N)C1CC1 + O (water): 4.5; -7.4
- N#CCC(=O)C(=CC(Br)CBr)C1CC1 = C=CC=C(C(=O)CC#N)C1CC1 + BrBr (bromine): 23.6; 12.1
- NC(Br)C(Br)CCO = NC=CCCO + BrBr (bromine): 27.8; 16.7
- NC1CC=CCC1CCO = NC=CCCO + C=CC=C (1,3-butadiene): 35.3; 20.0
- COCC=CCF = COCC#CCF + [H][H] (hydrogen): 43.5; 34.0
- COCC#CC(F)Cl + Cl (hydrogen chloride) = COCC#CCF + ClCl (chlorine): 27.4; 26.7
- CC(=O)CC(=O)C=CC(Cl)C#N + Cl (hydrogen chloride) = CC(=O)CC(=O)C=CCC#N + ClCl (chlorine): 22.0; 21.4
- CC(O)(C#N)CC(=O)C=CCC#N = CC(=O)CC(=O)C=CCC#N + C#N (hydrogen cyanide): 12.8; 0.8